Bond lengths and angles, calculated (gas phase, atoms numbered as in the SMILES, hydrogens last)

COCC(=O)/C=C/[C@@H](O)C1CCC1:

bond	length (Å)
C1-O2	1.410
O2-C3	1.405
C3-C4	1.517
C4=O5	1.215
C4-C6	1.481
C6=C7	1.337
C7-C8	1.495
C8-O9	1.417
C8-C10	1.520
C10-C11	1.544
C11-C12	1.545
C12-C13	1.545
C13-C10	1.545

angle	value (degrees)
C1-O2-C3	111.3
O2-C3-C4	111.6
C3-C4-O5	118.3
C3-C4-C6	118.4
O5-C4-C6	123.2
C4-C6-C7	119.7
C6-C7-C8	125.2
C7-C8-O9	113.1
C7-C8-C10	109.8
O9-C8-C10	107.9
C8-C10-C11	118.8
C8-C10-C13	118.5
C11-C10-C13	88.6
C10-C11-C12	88.0

COCC(=O)/C=C\[C@@H](O)C=O:

bond	length (Å)
C1-O2	1.412
O2-C3	1.403
C3-C4	1.516
C4=O5	1.219
C4-C6	1.474
C6=C7	1.342
C7-C8	1.503
C8-O9	1.401
C8-C10	1.520
C10=O11	1.208

angle	value (degrees)
C1-O2-C3	111.4
O2-C3-C4	111.5
C3-C4-O5	118.2
C3-C4-C6	118.7
O5-C4-C6	123.1
C4-C6-C7	123.0
C6-C7-C8	127.7
C7-C8-O9	110.0
C7-C8-C10	109.4
O9-C8-C10	110.0
C8-C10-O11	120.6